Enthalpies of isomers, computed (gas phase, 298.15 K):

**C13H12O2 (±0.2 kcal/mol)**

isomer: ΔH relative to the lowest isomer listed (kcal/mol)
CC#C[C@@H]1COC(=O)[C@@H]1c1ccccc1: 1.0
CC#C[C@@H]1COC(=O)[C@H]1c1ccccc1: 0.0

**C10H14N2O2 (±0.2 kcal/mol)**

C=C[C@@H](CC#N)OC/C=C/NC(C)=O: 3.3
C=C[C@@H](CC#N)OC/C=C\NC(C)=O: 0.0

**C10H16O2 (±0.2 kcal/mol)**

C=C(/C=C\C(C)(C)C)OC(C)=O: 6.9
C=C(/C=C/C(C)(C)C)OC(C)=O: 0.0

**C10H22SSi (±0.5 kcal/mol)**

C[Si](C)(C)[C@@H]1CCCCSCC1: 9.9
C[Si](C)(C)[C@@H]1CCCCCSC1: 8.9
CS[C@@H]1C[C@@H](C)C[C@H]1[Si](C)(C)C: 1.9
CSC1([Si](C)(C)C)CCCCC1: 1.1
CS[C@H]1CC[C@H]([Si](C)(C)C)CC1: 0.0